Tautomers, computed (gas phase, 298.15 K, machine-learned potential, ±0.4 kcal/mol):

{"tautomer_a": "O=CC1=CCC(=O)S1", "tautomer_b": "O=Cc1ccc(O)s1", "delta_h_a_to_b_kcal_per_mol": 1.4, "delta_g_a_to_b_kcal_per_mol": 1.5}
{"tautomer_a": "O=CC1C=CC(=O)S1", "tautomer_b": "O=Cc1ccc(O)s1", "delta_h_a_to_b_kcal_per_mol": -0.8, "delta_g_a_to_b_kcal_per_mol": -0.6}
{"tautomer_a": "O=C1C=CC(=CO)S1", "tautomer_b": "O=Cc1ccc(O)s1", "delta_h_a_to_b_kcal_per_mol": 1.5, "delta_g_a_to_b_kcal_per_mol": 1.2}